# Computed electron affinities of radicals (gas phase, 298.15 K, machine-learned potential, ±0.02 eV)

radical: anion; electron affinity (eV)
- CP(C)C=C=C[CH]C(N)=O: CP(C)C=C=C[CH-]C(N)=O; 1.703
- CP(C)C=C=CCC([NH])=O: CP(C)C=C=CCC([NH-])=O; 3.126
- [CH2]C(=O)CNCC=O: [CH2-]C(=O)CNCC=O; 2.226
- CC(=O)[CH]NCC=O: CC(=O)[CH-]NCC=O; 1.573
- CC(=O)C[N]CC=O: CC(=O)C[N-]CC=O; 1.756
- CC(=O)CN[CH]C=O: CC(=O)CN[CH-]C=O; 1.431
- CN(C)C1=CC(=O)[N]C(=O)N1: CN(C)c1cc(=O)[n-]c(=O)[nH]1; 3.604
- [CH2]S(=O)C(CBr)CC=O: [CH2-]S(=O)C(CBr)CC=O; 2.215
- CS(=O)C([CH]C=O)CBr: CS(=O)C([CH-]C=O)CBr; 2.751
- [NH]c1cnc(Cc2ccccc2)nc1: [NH-]c1cnc(Cc2ccccc2)nc1; 2.165
- [C]#CCCOCc1ccccc1: [C-]#CCCOCc1ccccc1; 3.154